# Conformers, calculated (gas phase, atoms numbered as in the SMILES, hydrogens last, machine-learned potential, ±0.4 kJ/mol)

## Cc1ccc(C(=O)/C=C/[C@@H](O)CCO)cc1

conformer: shape | ΔE (kJ/mol)
1: C4-C5-C6-O7 167°; C5-C6-C8-C9 171°; C8-C9-C10-O11 -4°; C9-C10-O11-H25 166°; C9-C10-C12-C13 167°; hydrogen bond O11-H···O14 1.95 Å | 0.00
2: C4-C5-C6-O7 -15°; C5-C6-C8-C9 177°; C8-C9-C10-O11 -2°; C9-C10-O11-H25 168°; C9-C10-C12-C13 171°; hydrogen bond O11-H···O14 1.97 Å | 1.09
3: C4-C5-C6-O7 165°; C5-C6-C8-C9 165°; C8-C9-C10-O11 -12°; C9-C10-O11-H25 -57°; C9-C10-C12-C13 -65°; hydrogen bond O14-H···O11 1.99 Å | 4.23
4: C4-C5-C6-O7 150°; C5-C6-C8-C9 -33°; C8-C9-C10-O11 -9°; C9-C10-O11-H25 85°; C9-C10-C12-C13 -56°; hydrogen bond O11-H···O14 1.93 Å | 5.24
5: C4-C5-C6-O7 13°; C5-C6-C8-C9 -169°; C8-C9-C10-O11 124°; C9-C10-O11-H25 -56°; C9-C10-C12-C13 -179°; hydrogen bond O14-H···O11 2.00 Å | 5.59

## Cc1ccc(C(=O)/C=C\C(O)O)cc1

1: C4-C5-C6-O7 -14°; C5-C6-C8-C9 156°; C8-C9-C10-O11 -164°; C9-C10-O11-H23 -171°; C9-C10-O12-H24 -73°; hydrogen bond O12-H···O7 2.01 Å | 0.00
2: C4-C5-C6-O7 168°; C5-C6-C8-C9 145°; C8-C9-C10-O11 67°; C9-C10-O11-H23 -54°; C9-C10-O12-H24 173°; hydrogen bond O11-H···O7 1.83 Å | 1.70
3: C4-C5-C6-O7 -163°; C5-C6-C8-C9 -159°; C8-C9-C10-O11 14°; C9-C10-O11-H23 -47°; C9-C10-O12-H24 -179°; hydrogen bond O11-H···O7 1.76 Å | 6.41
4: C4-C5-C6-O7 -12°; C5-C6-C8-C9 153°; C8-C9-C10-O11 116°; C9-C10-O11-H23 180°; C9-C10-O12-H24 46°; hydrogen bond O12-H···O7 1.78 Å | 6.57

## Cc1ccc([C@@H](O)/C=C/C(=O)Br)cc1

1: C4-C5-C6-O7 127°; C5-C6-O7-H21 -48°; C5-C6-C8-C9 -120°; C8-C9-C10-O11 -2° | 0.00
2: C4-C5-C6-O7 -84°; C5-C6-O7-H21 28°; C5-C6-C8-C9 -123°; C8-C9-C10-O11 1° | 3.36
3: C4-C5-C6-O7 -45°; C5-C6-O7-H21 -53°; C5-C6-C8-C9 15°; C8-C9-C10-O11 178° | 3.67
4: C4-C5-C6-O7 -43°; C5-C6-O7-H21 -49°; C5-C6-C8-C9 110°; C8-C9-C10-O11 -179° | 4.05
5: C4-C5-C6-O7 137°; C5-C6-O7-H21 -53°; C5-C6-C8-C9 13°; C8-C9-C10-O11 -5° | 4.91